Heats of reaction (computed, gas phase, 298.15 K, from a machine-learned potential, ±0.6 kcal/mol)

| reaction | reaction enthalpy (kcal/mol) | Gibbs energy of reaction (kcal/mol) | log10 K |
| --- | --- | --- | --- |
| CCC(=O)C=CCS + [H][H] (hydrogen) -> CCC(=O)CCCS | -27.9 | -18.5 | 13.5 |
| CCC(=O)C=CCS + Cl (hydrogen chloride) -> CCC(=O)C(Cl)CCS | -12.0 | -1.1 | 0.8 |
| CCC=CC(=O)CBr + CO (methanol) -> CCC=CC(O)(CBr)OC | -9.2 | 4.0 | -2.9 |
| CCC=CC(=O)CBr + [H][H] (hydrogen) -> CCC=CC(O)CBr | -15.2 | -6.3 | 4.6 |
| CCC=CC(=O)CCO + [H][H] (hydrogen) -> CCCCC(=O)CCO | -26.8 | -18.4 | 13.5 |
| CCC=CC(=O)CCO -> CCC=CC(=O)CC=O + [H][H] (hydrogen) | 20.4 | 11.4 | -8.3 |
| CCC=CC(=O)CO + Br (hydrogen bromide) -> CCC(Br)CC(=O)CO | -15.6 | -4.6 | 3.4 |
| CCC=CC(=O)CO + O (water) -> CCCC(O)C(=O)CO | -8.2 | 3.1 | -2.3 |